Calculated reaction energies (isolated molecules, 298.15 K, ±0.6 kcal/mol)

| reaction | type | ΔH (kcal/mol) | ΔG (kcal/mol) |
| --- | --- | --- | --- |
| Oc1cncc(Br)c1 + ClCl -> Oc1cc(Br)cnc1Cl + Cl | chlorination of the aromatic ring | -32.2 | -31.5 |
| Oc1cncc(Br)c1 + Cl -> Oc1cncc(Cl)c1 + Br | exchange of bromine for chlorine | 1.1 | 1.1 |
| C=C(C)C=NN + C=CC=C -> CC1(C=NN)CC=CCC1 | Diels-Alder reaction with 1,3-butadiene | -34.2 | -19.5 |
| C=C(C)C=NN + C -> C=CC=NN + CC | exchange of groups with methane | 6.4 | 5.6 |
| Brc1cnncn1 + Cl -> Clc1cnncn1 + Br | exchange of bromine for chlorine | 0.5 | 0.5 |
| Brc1cnncn1 + O[N+](=O)[O-] -> O=[N+]([O-])c1nncc(Br)n1 + O | nitration of the aromatic ring with nitric acid | -19.7 | -18.5 |
| OCC=CCS + C -> CC=CCS + CO | exchange of groups with methane | 4.7 | 2.8 |
| OCC=CCS + O -> OCC(O)CCS | addition of water to the C=C bond | -12.6 | -0.4 |
| C#CCC(C)(C)C(C)C + ClCl -> C#CC(Cl)C(C)(C)C(C)C + Cl | chlorination of a saturated carbon | -26.3 | -25.4 |
| C#CCC(C)(C)C(C)C + C -> C#C + CCC(C)(C)C(C)C | exchange of groups with methane | 9.1 | 9.1 |
| OC1CCCC(O)N1 -> O=C1CCCC(O)N1 + [H][H] | loss of hydrogen from the alcohol | 2.4 | -6.8 |
| OC1CCCC(O)N1 + ClCl -> OC1CC(Cl)CC(O)N1 + Cl | chlorination of a saturated carbon | -32.3 | -31.4 |
| N#Cc1cc(C=O)on1 + O -> NC(=O)c1cc(C=O)on1 | addition of water to the C≡N bond | -24.8 | -13.7 |
| N#Cc1cc(C=O)on1 + [H][H] -> N#Cc1cc(CO)on1 | hydrogenation of the C=O bond | -19.4 | -11.4 |
| CNCC(C)(C)C + ClCl -> CC(C)(C)CNCCl + Cl | chlorination of a saturated carbon | -35.0 | -34.4 |
| CNCC(C)(C)C + ClCl -> CNC(Cl)C(C)(C)C + Cl | chlorination of a saturated carbon | -36.5 | -35.6 |